Addition of water to the C≡N bond with O by substituent (calculated, isolated molecules, 298.15 K, ±4 kJ/mol)

substituent,molecule,product,reaction enthalpy (kJ/mol)
2-thienyl,N#CC(O)(Cc1ccc(F)cc1)c1cccs1,NC(=O)C(O)(Cc1ccc(F)cc1)c1cccs1,-96
methoxycarbonyl,COC(=O)C(O)(C#N)Cc1ccc(F)cc1,COC(=O)C(O)(Cc1ccc(F)cc1)C(N)=O,-101
dihydroxyboryl,N#CC(O)(Cc1ccc(F)cc1)B(O)O,NC(=O)C(O)(Cc1ccc(F)cc1)B(O)O,-108
H,N#CC(O)Cc1ccc(F)cc1,NC(=O)C(O)Cc1ccc(F)cc1,-94
cyano,N#CC(O)(C#N)Cc1ccc(F)cc1,N#CC(O)(Cc1ccc(F)cc1)C(N)=O,-117
difluoromethyl,N#CC(O)(Cc1ccc(F)cc1)C(F)F,NC(=O)C(O)(Cc1ccc(F)cc1)C(F)F,-105